Proton affinity by substituent (computed, gas phase, 298.15 K, from a machine-learned potential, ±0.5 kcal/mol):

| substituent | molecule | product | proton affinity (kcal/mol) |
| --- | --- | --- | --- |
| acetoxy | CC(=O)ONC(=S)NC(C)(C)C | CC(=O)ONC(=[SH+])NC(C)(C)C | 220.1 |
| H | CC(C)(C)NC(N)=S | CC(C)(C)NC(N)=[SH+] | 223.1 |
| hydroxymethyl | CC(C)(C)NC(=S)NCO | CC(C)(C)NC(=[SH+])NCO | 223.2 |
| methoxymethyl | COCNC(=S)NC(C)(C)C | COCNC(=[SH+])NC(C)(C)C | 225.4 |
| 2-oxopropyl | CC(=O)CNC(=S)NC(C)(C)C | CC(=O)CNC(=[SH+])NC(C)(C)C | 226.7 |
| cyclobutyl | CC(C)(C)NC(=S)NC1CCC1 | CC(C)(C)NC(=[SH+])NC1CCC1 | 228.3 |